Conformers of O/C(=C\c1ccco1)CCCl (calculated, isolated molecules, atoms numbered as in the SMILES, hydrogens last, ±0.4 kJ/mol)

conformer: shape | ΔE (kJ/mol)
1: H12-O1-C2-C3 -1°; C2-C3-C4-C5 179°; O1-C2-C9-C10 -60°; C2-C9-C10-Cl11 -66° | 0.0
2: H12-O1-C2-C3 0°; C2-C3-C4-C5 179°; O1-C2-C9-C10 63°; C2-C9-C10-Cl11 -180° | 0.4
3: H12-O1-C2-C3 0°; C2-C3-C4-C5 179°; O1-C2-C9-C10 -179°; C2-C9-C10-Cl11 180° | 5.4
4: H12-O1-C2-C3 0°; C2-C3-C4-C5 -178°; O1-C2-C9-C10 -180°; C2-C9-C10-Cl11 -71° | 5.9
5: H12-O1-C2-C3 1°; C2-C3-C4-C5 179°; O1-C2-C9-C10 100°; C2-C9-C10-Cl11 -63° | 11.1